# Conformers (computed, gas phase, atoms numbered as in the SMILES, hydrogens last, machine-learned potential, ±0.004 eV)

## CSBCc1ccc([N+](=O)[O-])cc1

{"conformer": "1", "shape": "C1-S2-B3-C4 179°; S2-B3-C4-C5 1°; B3-C4-C5-C6 87°; C7-C8-N9-O10 180°", "energy_above_the_lowest_ev": 0.000}
{"conformer": "2", "shape": "C1-S2-B3-C4 178°; S2-B3-C4-C5 -115°; B3-C4-C5-C6 -85°; C7-C8-N9-O10 0°", "energy_above_the_lowest_ev": 0.026}
{"conformer": "3", "shape": "C1-S2-B3-C4 -178°; S2-B3-C4-C5 117°; B3-C4-C5-C6 84°; C7-C8-N9-O10 0°", "energy_above_the_lowest_ev": 0.026}
{"conformer": "4", "shape": "C1-S2-B3-C4 1°; S2-B3-C4-C5 124°; B3-C4-C5-C6 -85°; C7-C8-N9-O10 -179°", "energy_above_the_lowest_ev": 0.060}

## C=CCCOC(=S)CN(C)C

{"conformer": "1", "shape": "C1-C2-C3-C4 117°; C2-C3-C4-O5 63°; C3-C4-O5-C6 -178°; C4-O5-C6-S7 -1°; O5-C6-C8-N9 -87°", "energy_above_the_lowest_ev": 0.000}
{"conformer": "2", "shape": "C1-C2-C3-C4 -120°; C2-C3-C4-O5 -62°; C3-C4-O5-C6 177°; C4-O5-C6-S7 2°; O5-C6-C8-N9 51°", "energy_above_the_lowest_ev": 0.014}
{"conformer": "3", "shape": "C1-C2-C3-C4 -120°; C2-C3-C4-O5 -64°; C3-C4-O5-C6 -177°; C4-O5-C6-S7 -1°; O5-C6-C8-N9 -81°", "energy_above_the_lowest_ev": 0.015}
{"conformer": "4", "shape": "C1-C2-C3-C4 115°; C2-C3-C4-O5 177°; C3-C4-O5-C6 178°; C4-O5-C6-S7 1°; O5-C6-C8-N9 85°", "energy_above_the_lowest_ev": 0.017}
{"conformer": "5", "shape": "C1-C2-C3-C4 -117°; C2-C3-C4-O5 -175°; C3-C4-O5-C6 179°; C4-O5-C6-S7 1°; O5-C6-C8-N9 86°", "energy_above_the_lowest_ev": 0.017}